Conformers (computed, isolated molecules, atoms numbered as in the SMILES, hydrogens last, machine-learned potential, ±0.4 kJ/mol):

**COC(=O)[C@H](O)C(=O)OCNC(C)=O**

{"conformer": "1", "shape": "C1-O2-C3-O4 5°; O2-C3-C5-O6 -130°; C3-C5-O6-H19 -91°; C3-C5-C7-O8 110°; C5-C7-O9-C10 158°; hydrogen bond O6-H···O8 2.16 Å", "delta_e_kj_per_mol": 0.0}
{"conformer": "2", "shape": "C1-O2-C3-O4 6°; O2-C3-C5-O6 178°; C3-C5-O6-H19 -8°; C3-C5-C7-O8 -128°; C5-C7-O9-C10 -171°; hydrogen bond O6-H···O4 2.06 Å", "delta_e_kj_per_mol": 3.2}

**COc1ccc2cccc(CO)c2c1**

{"conformer": "1", "shape": "C1-O2-C3-C4 -180°; C9-C10-C11-O12 -117°; C10-C11-O12-H25 49°", "delta_e_kj_per_mol": 0.0}
{"conformer": "2", "shape": "C1-O2-C3-C4 180°; C9-C10-C11-O12 106°; C10-C11-O12-H25 32°", "delta_e_kj_per_mol": 5.0}
{"conformer": "3", "shape": "C1-O2-C3-C4 180°; C9-C10-C11-O12 -1°; C10-C11-O12-H25 178°", "delta_e_kj_per_mol": 7.5}
{"conformer": "4", "shape": "C1-O2-C3-C4 -178°; C9-C10-C11-O12 115°; C10-C11-O12-H25 -177°", "delta_e_kj_per_mol": 7.7}
{"conformer": "5", "shape": "C1-O2-C3-C4 1°; C9-C10-C11-O12 0°; C10-C11-O12-H25 -180°", "delta_e_kj_per_mol": 13.6}